Geometry (calculated, isolated molecules, Å, at the energy minimum)

23
C8H12O3
H 3.12 1.53 -0.72
C 1.66 2.92 0.18
H 1.56 1.59 1.94
O 0.87 0.55 -1.16
H -1.65 -4.16 -0.35
H -2.33 -3.43 -1.81
C 2.86 2.01 0.21
C -1.51 -1.52 -0.25
H -3.42 -4.07 -0.56
O -2.57 -2.32 -0.08
H -0.95 1.55 1.21
H 1.15 3.02 -0.77
H 1.12 -0.48 0.60
C -0.70 0.64 0.68
H 0.49 -0.28 -1.48
H 3.69 2.28 0.85
O -0.54 -1.84 -0.91
C 0.75 0.49 0.25
H -2.68 -0.05 0.83
H 1.67 3.81 0.80
C -1.69 -0.24 0.47
C 1.58 1.58 0.85
C -2.48 -3.58 -0.75

Structure: COC(=O)/C=C\[C@@H](O)C1CC1

23
C8H13NO
H -0.80 -2.11 -0.31
H -2.54 0.19 -1.45
C 4.21 0.25 0.23
C -2.58 0.01 -0.37
C -0.48 1.30 0.02
C 1.08 -1.14 0.04
C -1.17 -0.05 0.19
C 0.95 1.25 0.54
O -3.21 -1.24 -0.09
H -4.09 -1.22 -0.47
C -0.34 -1.14 -0.48
H -1.25 -0.27 1.25
N 1.69 0.18 -0.14
H -3.13 0.83 0.10
H 5.27 0.28 0.34
H -0.32 -0.96 -1.56
H 1.69 -1.87 -0.49
C 3.02 0.21 0.06
H 1.09 -1.41 1.11
H -1.02 2.08 0.56
H 1.47 2.18 0.35
H -0.46 1.58 -1.04
H 0.95 1.08 1.62

Structure: C#CN1CCC(CO)CC1

24
C9H9NO4S
C -0.61 -0.21 -0.73
C -1.21 -1.44 -0.45
O -3.10 -1.91 3.15
C 1.18 0.57 -2.38
C -0.70 0.83 0.20
H -1.44 1.43 2.13
H 3.47 0.83 0.54
H -1.17 -2.24 -1.17
H 1.53 0.55 -3.41
C -1.36 0.63 1.40
C -1.91 -0.60 1.67
H 1.87 0.02 0.47
H -0.26 1.79 -0.03
O 1.68 2.57 -0.75
N -2.60 -0.82 2.95
S 2.33 1.45 -1.36
C 2.76 0.30 -0.10
C 0.06 -0.07 -2.04
O 3.48 1.65 -2.19
H 3.23 -0.57 -0.55
O -2.63 0.12 3.74
H -0.43 -0.61 -2.85
H -2.32 -2.60 1.01
C -1.86 -1.65 0.76

Structure: CS(=O)(=O)/C=C\c1ccc([N+](=O)[O-])cc1